**Vibrations (calculated, isolated molecules, harmonic)**

O=S(=O)(N[C@@]12CCCO[C@H]1CCC[C@H]2F)c1cccc2n[nH]nc12, C15H19FN4O3S

Vibrational wavenumbers, cm⁻¹: 25, 36, 41, 80, 105, 129, 141, 153, 183, 185, 220, 226, 249, 266, 282, 293, 307, 324, 356, 369, 390, 408, 419, 436, 444, 470, 484, 530, 546, 551, 565, 571, 585, 616, 636, 638, 656, 672, 719, 767, 777, 820, 846, 860, 864, 877, 903, 912, 916, 942, 945, 977, 985, 994, 1004, 1024, 1046, 1049, 1054, 1068, 1086, 1096, 1114, 1144, 1161, 1169, 1185, 1189, 1192, 1199, 1207, 1227, 1238, 1253, 1258, 1281, 1292, 1322, 1325, 1345, 1346, 1348, 1361, 1370, 1381, 1386, 1393, 1395, 1403, 1414, 1418, 1419, 1457, 1464, 1490, 1491, 1494, 1495, 1497, 1507, 1510, 1541, 1600, 1663, 2962, 2989, 3024, 3025, 3034, 3053, 3053, 3063, 3093, 3099, 3104, 3117, 3118, 3141, 3197, 3214, 3220, 3549, 3653
Zero-point energy: 218.4 kcal/mol
Entropy at 298.15 K (vibrations below 60 cm^-1 counted as 60): 593.3 J/(mol K)
Rotational constants (GHz): 0.397, 0.195, 0.177

CCOc1cnc(CC(C)=O)nc1S(N)(=O)=O, C9H13N3O4S

Vibrational wavenumbers, cm⁻¹: 20, 28, 34, 39, 75, 86, 100, 101, 130, 169, 176, 244, 250, 259, 279, 281, 329, 350, 376, 401, 444, 455, 476, 486, 536, 567, 588, 626, 670, 687, 736, 779, 815, 839, 849, 855, 892, 924, 930, 944, 994, 1044, 1081, 1109, 1136, 1156, 1186, 1188, 1191, 1212, 1242, 1306, 1313, 1323, 1369, 1398, 1405, 1409, 1428, 1434, 1450, 1474, 1486, 1493, 1493, 1510, 1529, 1590, 1605, 1618, 1782, 3021, 3045, 3058, 3059, 3068, 3111, 3118, 3140, 3148, 3166, 3202, 3530, 3638
Zero-point energy: 144.5 kcal/mol
Entropy at 298.15 K (vibrations below 60 cm^-1 counted as 60): 573.8 J/(mol K)
Rotational constants (GHz): 0.649, 0.278, 0.215